**Bond strengths (calculated, isolated molecules, 298.15 K, from a machine-learned potential, ±0.5 kcal/mol)**

**COc1ccc(SC)[nH]1**

| bond | radicals formed | bond dissociation enthalpy (kcal/mol) |
| --- | --- | --- |
| C-O | [CH3] + CSc1ccc([O])[nH]1 | 45.4 |
| C-O | C[O] + CSc1cc[c][nH]1 | 106.9 |
| C-S | COc1cc[c][nH]1 + C[S] | 95.0 |
| C-S | COc1ccc([S])[nH]1 + [CH3] | 55.0 |
| C-H | [CH2]Oc1ccc(SC)[nH]1 + [H] | 98.5 |
| C-H | COc1[c]cc(SC)[nH]1 + [H] | 119.8 |
| C-H | COc1c[c]c(SC)[nH]1 + [H] | 119.5 |
| C-H | [CH2]Sc1ccc(OC)[nH]1 + [H] | 94.9 |
| N-H | COC1=CC=C(SC)[N]1 + [H] | 76.0 |

**COc1ccc([N+](=O)[O-])[nH]1**

| bond | radicals formed | bond dissociation enthalpy (kcal/mol) |
| --- | --- | --- |
| C-O | [CH3] + [O]c1ccc([N+](=O)[O-])[nH]1 | 50.9 |
| C-O | C[O] + O=[N+]([O-])c1cc[c][nH]1 | 109.0 |
| C-H | [CH2]Oc1ccc([N+](=O)[O-])[nH]1 + [H] | 99.4 |
| C-H | COc1[c]cc([N+](=O)[O-])[nH]1 + [H] | 120.5 |
| C-H | COc1c[c]c([N+](=O)[O-])[nH]1 + [H] | 121.4 |
| N-H | COC1=CC=C([N+](=O)[O-])[N]1 + [H] | 85.0 |
| C-N | COc1cc[c][nH]1 + O=[N+][O-] | 83.2 |

**CP(C)c1ccc(C2CO2)[nH]1**

| bond | radicals formed | bond dissociation enthalpy (kcal/mol) |
| --- | --- | --- |
| C-P | [CH3] + C[P]c1ccc(C2CO2)[nH]1 | 68.4 |
| C-P | C[P]C + [c]1ccc(C2CO2)[nH]1 | 94.7 |
| C-C | CP(C)c1cc[c][nH]1 + [CH]1CO1 | 117.4 |
| C-H | [CH2]P(C)c1ccc(C2CO2)[nH]1 + [H] | 97.5 |
| C-H | CP(C)c1[c]cc(C2CO2)[nH]1 + [H] | 118.7 |
| C-H | CP(C)c1c[c]c(C2CO2)[nH]1 + [H] | 118.9 |
| C-H | CP(C)c1ccc([C]2CO2)[nH]1 + [H] | 97.6 |
| C-H | CP(C)c1ccc(C2[CH]O2)[nH]1 + [H] | 103.5 |
| N-H | CP(C)C1=CC=C(C2CO2)[N]1 + [H] | 89.8 |

**CS(=O)(=O)c1ccc(B(O)O)[nH]1**

| bond | radicals formed | bond dissociation enthalpy (kcal/mol) |
| --- | --- | --- |
| C-S | [CH3] + O=[S](=O)c1ccc(B(O)O)[nH]1 | 72.3 |
| C-S | C[S](=O)=O + OB(O)c1cc[c][nH]1 | 89.3 |
| C-B | CS(=O)(=O)c1cc[c][nH]1 + O[B]O | 129.1 |
| B-O | CS(=O)(=O)c1ccc([B]O)[nH]1 + [OH] | 149.1 |
| C-H | [CH2]S(=O)(=O)c1ccc(B(O)O)[nH]1 + [H] | 103.6 |
| C-H | CS(=O)(=O)c1[c]cc(B(O)O)[nH]1 + [H] | 120.6 |
| C-H | CS(=O)(=O)c1c[c]c(B(O)O)[nH]1 + [H] | 118.4 |
| O-H | CS(=O)(=O)c1ccc(B([O])O)[nH]1 + [H] | 117.1 |
| N-H | CS(=O)(=O)C1=CC=C(B(O)O)[N]1 + [H] | 99.2 |